Computed reaction enthalpies from bond strengths (gas phase, 298.15 K, bond dissociation enthalpies in kcal/mol, ±0.5 kcal/mol):

COCC(C)(C)C1CC1 + hydrogen chloride (Cl) -> chloromethane (CCl) + CC(C)(CO)C1CC1
Broken: C-O in COCC(C)(C)C1CC1 83.0, Cl-H in hydrogen chloride (Cl) 103.0
Formed: C-Cl in chloromethane (CCl) 83.6, O-H in CC(C)(CO)C1CC1 104.9
ΔH = 186.0 - 188.5 = -2.5 kcal/mol

COCC(C)(C)CN + hydrogen chloride (Cl) -> CC(C)(CN)CCl + methanol (CO)
Broken: C-O in COCC(C)(C)CN 86.7, Cl-H in hydrogen chloride (Cl) 103.0
Formed: C-Cl in CC(C)(CN)CCl 86.6, O-H in methanol (CO) 104.7
ΔH = 189.7 - 191.3 = -1.6 kcal/mol